## Proton affinities, computed (isolated molecules, 298.15 K, ±0.5 kcal/mol)

### NCCC(=O)CCO

| ion formed | atom | proton affinity (kcal/mol) |
| --- | --- | --- |
| [NH3+]CCC(=O)CCO | N | 226.6 |

### NCC(N)C(=O)OCCO

| ion formed | atom | proton affinity (kcal/mol) |
| --- | --- | --- |
| NC(C[NH3+])C(=O)OCCO | N | 234.5 |
| NCC([NH3+])C(=O)OCCO | N | 232.2 |

### COP(=O)(OC)OCP(C)C

| ion formed | atom | proton affinity (kcal/mol) |
| --- | --- | --- |
| COP(=O)(OC)OC[PH+](C)C | P | 229.6 |
| COP(=[OH+])(OC)OCP(C)C | O | 218.8 |
| COP(=O)(OC)[OH+]CP(C)C | O | 188.1 |

### CCc1cccc(Cc2ccccc2)n1

| ion formed | atom | proton affinity (kcal/mol) |
| --- | --- | --- |
| CCc1cccc(Cc2ccccc2)[nH+]1 | N | 236.4 |

### Brc1ccc2ccc(C3CC3)cc2n1

| ion formed | atom | proton affinity (kcal/mol) |
| --- | --- | --- |
| Brc1ccc2ccc(C3CC3)cc2[nH+]1 | N | 226.3 |

### COc1nn[nH]c1N

| ion formed | atom | proton affinity (kcal/mol) |
| --- | --- | --- |
| COc1n[nH+][nH]c1N | N | 218.8 |
| COc1[nH+]n[nH]c1N | N | 218.3 |
| COc1nn[nH]c1[NH3+] | N | 195.7 |
| C[OH+]c1nn[nH]c1N | O | 182.8 |